## Computed geometry (isolated molecules, Å, at the energy minimum)

### C#CCC(=O)/C=C\[C@@H](O)S, C7H8O2S

Rotational constants (GHz): 2.596, 0.543, 0.530

18
C#CCC(=O)/C=C\[C@@H](O)S
C -1.113 -0.301 2.141
C 2.187 -1.230 -2.918
H 0.201 1.251 -2.496
C 0.508 0.678 -0.470
H -2.562 1.081 3.409
H 1.746 1.764 -1.811
C -1.081 -0.877 0.752
H -1.748 -1.720 0.617
O 0.086 0.154 2.658
C 1.043 0.936 -1.873
H 0.443 0.802 2.027
C 1.669 -0.243 -2.461
S -2.449 0.969 2.080
H 2.651 -2.092 -3.327
C -0.393 -0.485 -0.333
H -1.462 -1.077 2.818
O 0.802 1.446 0.428
H -0.529 -1.058 -1.241

### C#CCC(=O)/C=C\[C@@H](O)S(C)(=O)=O, C8H10O4S

Rotational constants (GHz): 1.396, 0.433, 0.411

23
C#CCC(=O)/C=C\[C@@H](O)S(C)(=O)=O
S -1.491 -1.342 -0.471
C -1.040 1.256 -0.064
H -1.849 -3.377 -1.495
O -0.524 0.330 -2.301
H 1.671 -0.679 1.801
O 1.767 0.459 -0.927
H 0.393 0.428 -1.980
C 1.397 0.666 0.213
C 2.648 2.025 3.240
O -0.202 -1.695 0.064
H -0.973 -2.247 -2.577
C -1.372 0.332 -1.203
H -2.382 0.535 -1.557
H 0.201 2.021 1.425
H 2.824 2.765 3.980
C 0.142 1.383 0.553
H -1.879 1.801 0.346
C 2.226 0.165 1.381
C -1.795 -2.361 -1.878
H 3.165 -0.212 0.982
H -2.742 -2.070 -2.323
C 2.458 1.175 2.408
O -2.643 -1.356 0.385

### C#CCC(=O)/C=C/[C@@H](O)c1ccncc1, C12H11NO2

Rotational constants (GHz): 1.096, 0.285, 0.271

26
C#CCC(=O)/C=C/[C@@H](O)c1ccncc1
C 1.682 -0.331 -0.096
H 1.067 -4.562 -1.621
O 2.647 -0.790 2.024
C 0.061 1.523 -0.544
C 2.533 -1.087 0.854
C -3.319 2.326 0.996
H 4.077 -1.866 -0.389
O 0.190 1.068 -1.878
C 3.307 -2.268 0.276
C -1.367 1.417 -0.050
N -4.008 1.193 0.865
C 0.961 0.708 0.329
H -0.448 1.541 -2.416
C 2.449 -3.179 -0.475
H 0.371 2.572 -0.467
H 1.658 -0.640 -1.131
C -2.008 2.488 0.557
C -3.379 0.167 0.279
H 3.801 -2.781 1.097
H -3.839 3.148 1.470
H -3.952 -0.746 0.184
H -1.504 3.436 0.687
H 0.997 0.983 1.377
C -2.074 0.226 -0.189
C 1.710 -3.910 -1.085
H -1.614 -0.636 -0.651

### C#CCC(=O)/C=C\[C@@H](O)c1ccncc1, C12H11NO2

Rotational constants (GHz): 1.426, 0.273, 0.239

26
C#CCC(=O)/C=C\[C@@H](O)c1ccncc1
C 1.570 -0.601 -1.974
C -0.982 0.943 2.139
C -0.171 -0.823 -0.211
C -1.540 0.949 0.863
C 0.832 -1.343 -0.934
C -3.602 1.566 1.903
H -3.358 1.294 -0.222
H -1.367 1.262 4.227
H -4.653 1.818 1.837
H 1.153 -2.359 -0.748
C 4.385 -2.094 -0.410
H 4.977 -2.455 0.394
H 0.064 0.705 2.288
C -1.783 1.256 3.228
H 2.679 -1.994 -3.119
C 2.904 -1.179 -2.425
N -3.080 1.564 3.130
H -0.656 -1.459 0.520
O -1.452 0.759 -1.508
H 0.168 1.275 -0.348
H 3.426 -0.406 -2.986
C -0.692 0.596 -0.330
O 1.141 0.407 -2.507
C -2.885 1.271 0.747
H -0.803 0.733 -2.223
C 3.724 -1.685 -1.330

### C#CC[C@@H](O)/C=C/C(=O)C#N, C8H7NO2

Rotational constants (GHz): 2.786, 0.460, 0.408

18
C#CC[C@@H](O)/C=C/C(=O)C#N
H -0.556 -0.243 -1.656
H -1.353 -0.892 1.710
C 1.426 -0.101 -0.849
O -0.279 -1.728 -0.248
O -2.369 0.816 3.425
H 0.200 -2.310 -0.847
H 1.556 0.925 -1.197
H 2.860 -2.555 -3.257
C 2.457 -1.853 -2.569
C -0.072 -0.408 -0.685
C 2.029 -1.033 -1.796
C -1.840 1.112 2.379
H -0.616 1.586 0.047
C -0.680 0.533 0.299
H 1.911 -0.193 0.123
C -1.269 0.149 1.435
N -1.662 3.654 1.688
C -1.743 2.542 1.997

### C#CC[C@@H](O)/C=C\C(=O)C#N, C8H7NO2

Rotational constants (GHz): 2.206, 0.560, 0.480

18
C#CC[C@@H](O)/C=C\C(=O)C#N
H 0.167 1.514 0.786
C 0.130 0.440 0.643
C -0.415 -0.293 1.627
H -0.053 -0.746 -1.117
C -1.467 -2.328 2.571
H -2.021 3.084 -2.286
C -0.153 1.859 -1.901
N -2.182 -2.763 3.370
C 0.694 -0.094 -0.654
O 0.005 -2.492 0.781
O 1.901 -0.798 -0.441
H 1.808 1.658 -1.169
H 1.652 -1.641 -0.047
C 1.023 1.043 -1.613
C -0.554 -1.750 1.564
C -1.150 2.506 -2.097
H -0.811 0.186 2.511
H 1.425 0.616 -2.530